# Calculated heats of reaction (gas phase, 298.15 K, ±4 kJ/mol)

| reaction | type | heat of reaction (kJ/mol) | Gibbs energy of reaction (kJ/mol) |
| --- | --- | --- | --- |
| CC(=O)Oc1ccc(CN)cc1 + nitric acid (O[N+](=O)[O-]) = CC(=O)Oc1ccc(CN)c([N+](=O)[O-])c1 + water (O) | nitration of the aromatic ring with nitric acid | -117 | -108 |
| CC(=O)Oc1ccc(CN)cc1 + chlorine (ClCl) = CC(=O)Oc1ccc(CN)cc1Cl + hydrogen chloride (Cl) | chlorination of the aromatic ring | -120 | -117 |
| CC(=O)Oc1ccc(CO)cc1 + water (O) = acetic acid (CC(=O)O) + OCc1ccc(O)cc1 | hydrolysis of the C(=O)-O bond | -9 | -14 |
| CC(=O)Oc1ccc(CO)cc1 + nitric acid (O[N+](=O)[O-]) = CC(=O)Oc1ccc(CO)cc1[N+](=O)[O-] + water (O) | nitration of the aromatic ring with nitric acid | -112 | -103 |
| CC(=O)Oc1ccc(Cc2ccccc2)cc1 + methane (C) = ethane (CC) + O=COc1ccc(Cc2ccccc2)cc1 | exchange of groups with methane | 42 | 41 |
| CC(=O)Oc1ccc(Cc2ccccc2)cc1 + chlorine (ClCl) = CC(=O)Oc1ccc(C(Cl)c2ccccc2)cc1 + hydrogen chloride (Cl) | chlorination of a saturated carbon | -118 | -115 |